## Calculated molecules in contact (isolated molecules, best geometry found, against the relaxed molecules far apart, ±0.1 kcal/mol)

{"pair": "[C-]#[N+]CC=C with CCO (ethanol)", "binding_energy_kcal_per_mol": 5.1}
{"pair": "[SiH3]C/C=C/Cl with CC (ethane)", "binding_energy_kcal_per_mol": 2.5}
{"pair": "ClCCCBr with Cc1ccccc1 (toluene)", "binding_energy_kcal_per_mol": 5.0}
{"pair": "C#CCBr with C#C (acetylene)", "binding_energy_kcal_per_mol": 2.5}
{"pair": "C#C/C(C)=C/F with CN (methylamine)", "binding_energy_kcal_per_mol": 3.8}
{"pair": "CC#CCN with Nc1ccccc1 (aniline)", "binding_energy_kcal_per_mol": 5.7}
{"pair": "NC/C(O)=N/O with COC (dimethyl ether)", "binding_energy_kcal_per_mol": 9.1}
{"pair": "S=CCC1CC1 with S (hydrogen sulfide)", "binding_energy_kcal_per_mol": 3.4}
{"pair": "CO (methanol) with BrBr (bromine)", "binding_energy_kcal_per_mol": 5.1}
{"pair": "Nc1ccccc1 (aniline) with c1ccc2[nH]ccc2c1 (indole)", "binding_energy_kcal_per_mol": 8.3}
{"pair": "C/N=N/CF with CCO (ethanol)", "binding_energy_kcal_per_mol": 5.5}
{"pair": "C[SiH2]CC(C)=O with C#C (acetylene)", "binding_energy_kcal_per_mol": 4.6}